## Conformers of O=C(Nc1cnccn1)n1cnnn1 (computed, isolated molecules, atoms numbered as in the SMILES, hydrogens last, ±0.004 eV)

| conformer | shape | ΔE (eV) |
| --- | --- | --- |
| 1 | O1-C2-N3-C4 0°; C2-N3-C4-C5 0°; O1-C2-N10-C11 0° | 0.000 |
| 2 | O1-C2-N3-C4 0°; C2-N3-C4-C5 -180°; O1-C2-N10-C11 0°; hydrogen bond N3-H···N14 2.14 Å | 0.233 |

19
O=C(Nc1cnccn1)n1cnnn1 conformer 1, 0.000 eV
O -1.2419 0.8478 -1.4522
C -0.9512 -0.1941 -0.9244
N -0.0492 -0.4262 0.0507
C 0.7729 0.5206 0.6751
C 0.7757 1.8871 0.3721
N 1.5915 2.7178 1.0157
C 2.3909 2.1920 1.9449
C 2.3770 0.8350 2.2332
N 1.5656 -0.0089 1.5983
N -1.6079 -1.3993 -1.3293
C -2.5624 -1.5523 -2.2679
N -2.8975 -2.8142 -2.3255
N -2.1218 -3.4461 -1.3921
N -1.3512 -2.6149 -0.7936
H 0.0628 -1.3779 0.3743
H 0.1237 2.2964 -0.3819
H 3.0529 2.8674 2.4677
H 3.0267 0.4123 2.9867
H -2.9566 -0.7424 -2.8520

19
O=C(Nc1cnccn1)n1cnnn1 conformer 2, 0.233 eV
O -0.2383 -1.3120 -1.6861
C 0.5334 -0.9157 -0.8639
N 0.3675 -0.0230 0.1470
C -0.7959 0.6814 0.4776
C -0.7321 1.5627 1.5664
N -1.7842 2.2678 1.9478
C -2.9062 2.0924 1.2390
C -2.9558 1.2193 0.1656
N -1.8975 0.5028 -0.2270
N 1.8881 -1.4104 -0.8676
C 2.4427 -2.3003 -1.7107
N 3.6947 -2.4770 -1.3738
N 3.9047 -1.6686 -0.2929
N 2.8358 -1.0293 0.0170
H 1.1867 0.1414 0.7139
H 0.1862 1.6901 2.1276
H -3.7734 2.6628 1.5389
H -3.8658 1.0834 -0.4021
H 1.9094 -2.7678 -2.5168